Calculated conformers of CC(=O)OC=C=CS(C)(=O)=O (gas phase, atoms numbered as in the SMILES, hydrogens last, ±0.4 kJ/mol)

conformer: shape | ΔE (kJ/mol)
- 1: C1-C2-O4-C5 -180°; C2-O4-C5-C6 -14°; C6-C7-S8-C9 -92° | 0.00
- 2: C1-C2-O4-C5 178°; C2-O4-C5-C6 175°; C6-C7-S8-C9 -108° | 1.42
- 3: C1-C2-O4-C5 180°; C2-O4-C5-C6 178°; C6-C7-S8-C9 -2° | 1.67
- 4: C1-C2-O4-C5 180°; C2-O4-C5-C6 -179°; C6-C7-S8-C9 50° | 4.96